Bond lengths and angles (calculated, isolated molecules, atoms numbered as in the SMILES, hydrogens last)

**CC(=O)O[C@@H]1C[C@@H]1/C=C/[C@@H]1CO1**

bond: length (Å)
- C1-C2: 1.498
- C2=O3: 1.201
- C2-O4: 1.356
- O4-C5: 1.410
- C5-C6: 1.482
- C6-C7: 1.522
- C7-C8: 1.470
- C8=C9: 1.334
- C9-C10: 1.479
- C10-C11: 1.468
- C11-O12: 1.429
- C7-C5: 1.504
- O12-C10: 1.426
- C1-H13: 1.084
- C1-H14: 1.088
- C1-H15: 1.088
- C5-H16: 1.079
- C6-H17: 1.080
- C6-H18: 1.079
- C7-H19: 1.081
- C8-H20: 1.084
- C9-H21: 1.084
- C10-H22: 1.085
- C11-H23: 1.082
- C11-H24: 1.083

angle: value (degrees)
- C1-C2-O3: 126.2
- C1-C2-O4: 110.6
- O3-C2-O4: 123.3
- C2-O4-C5: 114.4
- O4-C5-C6: 115.0
- O4-C5-C7: 117.6
- C6-C5-C7: 61.3
- C5-C6-C7: 60.1
- C6-C7-C8: 118.8
- C6-C7-C5: 58.6
- C8-C7-C5: 119.0
- C7-C8-C9: 124.0
- C8-C9-C10: 123.0
- C9-C10-C11: 121.8

**CC(=O)O[C@@H]1C[C@@H]1/C=C\[C@@H]1CO1**

bond: length (Å)
- C1-C2: 1.498
- C2=O3: 1.203
- C2-O4: 1.351
- O4-C5: 1.413
- C5-C6: 1.482
- C6-C7: 1.517
- C7-C8: 1.476
- C8=C9: 1.338
- C9-C10: 1.481
- C10-C11: 1.470
- C11-O12: 1.431
- C7-C5: 1.506
- O12-C10: 1.429
- C1-H13: 1.087
- C1-H14: 1.089
- C1-H15: 1.084
- C5-H16: 1.079
- C6-H17: 1.079
- C6-H18: 1.081
- C7-H19: 1.077
- C8-H20: 1.084
- C9-H21: 1.084
- C10-H22: 1.084
- C11-H23: 1.083
- C11-H24: 1.082

angle: value (degrees)
- C1-C2-O3: 125.7
- C1-C2-O4: 110.8
- O3-C2-O4: 123.5
- C2-O4-C5: 114.4
- O4-C5-C6: 115.4
- O4-C5-C7: 117.7
- C6-C5-C7: 61.0
- C5-C6-C7: 60.3
- C6-C7-C8: 118.3
- C6-C7-C5: 58.7
- C8-C7-C5: 118.2
- C7-C8-C9: 127.2
- C8-C9-C10: 128.6
- C9-C10-C11: 122.1

**CC(=O)O[C@@H]1C[C@@H]1/C=C/c1ccccc1**

bond: length (Å)
- C1-C2: 1.497
- C2=O3: 1.202
- C2-O4: 1.355
- O4-C5: 1.407
- C5-C6: 1.486
- C6-C7: 1.511
- C7-C8: 1.476
- C8=C9: 1.338
- C9-C10: 1.468
- C10:C11: 1.398
- C11:C12: 1.390
- C12:C13: 1.390
- C13:C14: 1.392
- C14:C15: 1.388
- C7-C5: 1.511
- C15:C10: 1.400
- C1-H16: 1.086
- C1-H17: 1.084
- C1-H18: 1.090
- C5-H19: 1.079
- C6-H20: 1.079
- C6-H21: 1.079
- C7-H22: 1.081
- C8-H23: 1.084
- C9-H24: 1.084
- C11-H25: 1.082
- C12-H26: 1.081
- C13-H27: 1.081
- C14-H28: 1.081
- C15-H29: 1.082

angle: value (degrees)
- C1-C2-O3: 125.9
- C1-C2-O4: 110.7
- O3-C2-O4: 123.3
- C2-O4-C5: 114.8
- O4-C5-C6: 114.1
- O4-C5-C7: 117.3
- C6-C5-C7: 60.5
- C5-C6-C7: 60.6
- C6-C7-C8: 123.4
- C6-C7-C5: 58.9
- C8-C7-C5: 119.2
- C7-C8-C9: 126.0
- C8-C9-C10: 125.0
- C9-C10-C11: 119.3

**CC(=O)O[C@@H]1C[C@@H]1/C=C\c1ccccc1**

bond: length (Å)
- C1-C2: 1.497
- C2=O3: 1.203
- C2-O4: 1.353
- O4-C5: 1.411
- C5-C6: 1.482
- C6-C7: 1.518
- C7-C8: 1.476
- C8=C9: 1.341
- C9-C10: 1.472
- C10:C11: 1.399
- C11:C12: 1.391
- C12:C13: 1.391
- C13:C14: 1.391
- C14:C15: 1.389
- C7-C5: 1.505
- C15:C10: 1.398
- C1-H16: 1.084
- C1-H17: 1.087
- C1-H18: 1.089
- C5-H19: 1.079
- C6-H20: 1.079
- C6-H21: 1.080
- C7-H22: 1.080
- C8-H23: 1.084
- C9-H24: 1.084
- C11-H25: 1.082
- C12-H26: 1.081
- C13-H27: 1.081
- C14-H28: 1.081
- C15-H29: 1.082

angle: value (degrees)
- C1-C2-O3: 125.8
- C1-C2-O4: 110.9
- O3-C2-O4: 123.3
- C2-O4-C5: 114.3
- O4-C5-C6: 115.3
- O4-C5-C7: 117.5
- C6-C5-C7: 61.1
- C5-C6-C7: 60.2
- C6-C7-C8: 118.5
- C6-C7-C5: 58.7
- C8-C7-C5: 119.6
- C7-C8-C9: 125.8
- C8-C9-C10: 126.4
- C9-C10-C11: 121.8

**CC(=O)O[C@@H]1C[C@H]1/C=C\c1ccccc1**

bond: length (Å)
- C1-C2: 1.499
- C2=O3: 1.203
- C2-O4: 1.351
- O4-C5: 1.413
- C5-C6: 1.482
- C6-C7: 1.519
- C7-C8: 1.473
- C8=C9: 1.341
- C9-C10: 1.472
- C10:C11: 1.398
- C11:C12: 1.389
- C12:C13: 1.392
- C13:C14: 1.391
- C14:C15: 1.391
- C7-C5: 1.501
- C15:C10: 1.399
- C1-H16: 1.084
- C1-H17: 1.086
- C1-H18: 1.089
- C5-H19: 1.080
- C6-H20: 1.080
- C6-H21: 1.079
- C7-H22: 1.081
- C8-H23: 1.085
- C9-H24: 1.084
- C11-H25: 1.082
- C12-H26: 1.081
- C13-H27: 1.081
- C14-H28: 1.081
- C15-H29: 1.082

angle: value (degrees)
- C1-C2-O3: 125.6
- C1-C2-O4: 111.0
- O3-C2-O4: 123.4
- C2-O4-C5: 114.9
- O4-C5-C6: 114.5
- O4-C5-C7: 117.6
- C6-C5-C7: 61.2
- C5-C6-C7: 60.0
- C6-C7-C8: 119.1
- C6-C7-C5: 58.8
- C8-C7-C5: 120.0
- C7-C8-C9: 126.2
- C8-C9-C10: 126.2
- C9-C10-C11: 119.8

**CC(=O)O[C@@H]1C[C@@H]1/C=C/c1ccncc1**

bond: length (Å)
- C1-C2: 1.498
- C2=O3: 1.200
- C2-O4: 1.358
- O4-C5: 1.410
- C5-C6: 1.480
- C6-C7: 1.523
- C7-C8: 1.468
- C8=C9: 1.339
- C9-C10: 1.465
- C10:C11: 1.395
- C11:C12: 1.389
- C12:N13: 1.334
- N13:C14: 1.338
- C14:C15: 1.386
- C7-C5: 1.506
- C15:C10: 1.398
- C1-H16: 1.088
- C1-H17: 1.088
- C1-H18: 1.084
- C5-H19: 1.079
- C6-H20: 1.080
- C6-H21: 1.079
- C7-H22: 1.081
- C8-H23: 1.084
- C9-H24: 1.085
- C11-H25: 1.082
- C12-H26: 1.082
- C14-H27: 1.083
- C15-H28: 1.081

angle: value (degrees)
- C1-C2-O3: 126.2
- C1-C2-O4: 110.6
- O3-C2-O4: 123.2
- C2-O4-C5: 114.3
- O4-C5-C6: 115.2
- O4-C5-C7: 117.6
- C6-C5-C7: 61.3
- C5-C6-C7: 60.2
- C6-C7-C8: 118.7
- C6-C7-C5: 58.5
- C8-C7-C5: 119.2
- C7-C8-C9: 123.7
- C8-C9-C10: 125.6
- C9-C10-C11: 119.7